Conformers, calculated (isolated molecules, atoms numbered as in the SMILES, hydrogens last, ±0.4 kJ/mol)

**C#C[C@@]1(P(C)C)CCOC[C@@H]1C(F)F**

| conformer | shape | ΔE (kJ/mol) |
| --- | --- | --- |
| 1 | C2-C3-P4-C5 -53°; C10-C11-C12-F13 41°; C2 on C3 axial; P4 on C3 equatorial; C12 on C11 axial | 0.00 |
| 2 | C2-C3-P4-C5 -51°; C10-C11-C12-F13 -62°; C2 on C3 axial; P4 on C3 equatorial; C12 on C11 axial | 3.77 |
| 3 | C2-C3-P4-C5 -37°; C10-C11-C12-F13 -47°; C2 on C3 equatorial; P4 on C3 axial; C12 on C11 equatorial | 3.96 |
| 4 | C2-C3-P4-C5 -36°; C10-C11-C12-F13 59°; C2 on C3 equatorial; P4 on C3 axial; C12 on C11 equatorial | 9.19 |
| 5 | C2-C3-P4-C5 -52°; C10-C11-C12-F13 158°; C2 on C3 axial; P4 on C3 equatorial; C12 on C11 axial | 9.45 |

**C#C[C@@]1(S(=O)(=O)[C@@H]2CCOCO2)CSC[C@@H]2C[C@H](F)SC[C@@H]21**

| conformer | shape | ΔE (kJ/mol) |
| --- | --- | --- |
| 1 | C2-C3-S4-O5 -72°; C3-S4-C7-C8 -176° | 0.00 |
| 2 | C2-C3-S4-O5 168°; C3-S4-C7-C8 171° | 10.56 |
| 3 | C2-C3-S4-O5 -55°; C3-S4-C7-C8 105°; C2 on C3 axial; S4 on C3 equatorial; C17 on C16 equatorial; C21 on C22 axial; S4 on C7 equatorial; C15 on C16 axial; F19 on C18 axial; C3 on C22 equatorial | 16.21 |
| 4 | C2-C3-S4-O5 -73°; C3-S4-C7-C8 175° | 20.43 |

**C#C[C@@]1(S(=O)(=O)N(CNN)c2ccc[nH]2)CC[C@H]1COC**

| conformer | shape | ΔE (kJ/mol) |
| --- | --- | --- |
| 1 | C2-C3-S4-O5 -167°; C3-S4-N7-C8 93°; S4-N7-C8-N9 130°; N7-C8-N9-N10 -58°; C8-N9-N10-H26 -84° | 0.00 |
| 2 | C2-C3-S4-O5 -168°; C3-S4-N7-C8 98°; S4-N7-C8-N9 77°; N7-C8-N9-N10 57°; C8-N9-N10-H26 -87° | 8.62 |
| 3 | C2-C3-S4-O5 -46°; C3-S4-N7-C8 92°; S4-N7-C8-N9 124°; N7-C8-N9-N10 -58°; C8-N9-N10-H26 -83°; hydrogen bond N15-H···O6 2.12 Å | 12.22 |
| 4 | C2-C3-S4-O5 -168°; C3-S4-N7-C8 100°; S4-N7-C8-N9 -154°; N7-C8-N9-N10 54°; C8-N9-N10-H26 -11° | 14.49 |
| 5 | C2-C3-S4-O5 -168°; C3-S4-N7-C8 155°; S4-N7-C8-N9 71°; N7-C8-N9-N10 176°; C8-N9-N10-H26 -82° | 21.31 |

**C#C[C@@]1(S(C)(=O)=O)[C@@H](CCO)CC[C@@H](OC)[C@@H](C)[C@H]1SC**

| conformer | shape | ΔE (kJ/mol) |
| --- | --- | --- |
| 1 | C2-C3-S4-C5 -17°; C3-C8-C9-C10 -149°; C8-C9-C10-O11 57°; C9-C10-O11-H31 35°; C13-C14-O15-C16 -152°; hydrogen bond O11-H···O6 2.01 Å | 0.00 |
| 2 | C2-C3-S4-C5 -29°; C3-C8-C9-C10 -172°; C8-C9-C10-O11 170°; C9-C10-O11-H31 64°; C13-C14-O15-C16 -72° | 8.04 |
| 3 | C2-C3-S4-C5 -27°; C3-C8-C9-C10 -139°; C8-C9-C10-O11 -61°; C9-C10-O11-H31 173°; C13-C14-O15-C16 -161° | 15.59 |
| 4 | C2-C3-S4-C5 -27°; C3-C8-C9-C10 -147°; C8-C9-C10-O11 -178°; C9-C10-O11-H31 -67°; C13-C14-O15-C16 -79° | 15.61 |

**C#C[C@@]1(S(C)(=O)=O)[C@@H](CCO)CC[C@H](OC)[C@H](C)[C@@H]1SC**

| conformer | shape | ΔE (kJ/mol) |
| --- | --- | --- |
| 1 | C2-C3-S4-C5 -22°; C3-C8-C9-C10 -149°; C8-C9-C10-O11 56°; C9-C10-O11-H31 34°; C13-C14-O15-C16 -21°; hydrogen bond O11-H···O6 2.06 Å | 0.00 |
| 2 | C2-C3-S4-C5 17°; C3-C8-C9-C10 76°; C8-C9-C10-O11 152°; C9-C10-O11-H31 173°; C13-C14-O15-C16 167° | 5.85 |
| 3 | C2-C3-S4-C5 -164°; C3-C8-C9-C10 -120°; C8-C9-C10-O11 -179°; C9-C10-O11-H31 65°; C13-C14-O15-C16 74° | 18.18 |
| 4 | C2-C3-S4-C5 -65°; C3-C8-C9-C10 -83°; C8-C9-C10-O11 -34°; C9-C10-O11-H31 91°; C13-C14-O15-C16 153°; hydrogen bond O11-H···O7 2.11 Å | 20.09 |
| 5 | C2-C3-S4-C5 -66°; C3-C8-C9-C10 -170°; C8-C9-C10-O11 54°; C9-C10-O11-H31 -88°; C13-C14-O15-C16 153° | 26.06 |

**C#C[C@@]1(S(C)(=O)=O)[C@H](CCO)CC[C@@H](OC)[C@@H](C)[C@@H]1SC**

| conformer | shape | ΔE (kJ/mol) |
| --- | --- | --- |
| 1 | C2-C3-S4-C5 -20°; C3-C8-C9-C10 137°; C8-C9-C10-O11 56°; C9-C10-O11-H31 66°; C13-C14-O15-C16 -76° | 0.00 |
| 2 | C2-C3-S4-C5 -77°; C3-C8-C9-C10 149°; C8-C9-C10-O11 -60°; C9-C10-O11-H31 -52°; C13-C14-O15-C16 -67° | 2.80 |
| 3 | C2-C3-S4-C5 -67°; C3-C8-C9-C10 -92°; C8-C9-C10-O11 149°; C9-C10-O11-H31 -70°; C13-C14-O15-C16 -67°; hydrogen bond O11-H···O6 2.22 Å | 9.69 |
| 4 | C2-C3-S4-C5 43°; C3-C8-C9-C10 163°; C8-C9-C10-O11 75°; C9-C10-O11-H31 173°; C13-C14-O15-C16 -61° | 10.67 |
| 5 | C2-C3-S4-C5 -36°; C3-C8-C9-C10 146°; C8-C9-C10-O11 -56°; C9-C10-O11-H31 -29°; C13-C14-O15-C16 -67°; hydrogen bond O11-H···O7 2.11 Å | 14.46 |